Relaxed molecules, calculated positions (Å). Atoms in the order of the SMILES, hydrogens last

## CC#C/C=C/C(=O)OCCCl

atom  x (Å)   y (Å)   z (Å)
C1    4.251   1.041   2.938
C2    3.232   0.572   2.007
C3    2.385   0.185   1.236
C4    1.416   -0.307  0.323
C5    0.278   0.337   0.024
C6    -0.661  -0.261  -0.942
O7    -0.507  -1.307  -1.522
O8    -1.744  0.529   -1.102
C9    -2.718  0.053   -2.038
C10   -3.597  -0.991  -1.384
Cl11  -4.892  -1.440  -2.521
H12   4.205   0.474   3.866
H13   5.244   0.916   2.512
H14   4.106   2.094   3.173
H15   1.609   -1.255  -0.162
H16   0.017   1.287   0.465
H17   -2.222  -0.362  -2.912
H18   -3.303  0.925   -2.316
H19   -4.067  -0.599  -0.488
H20   -3.033  -1.889  -1.154

Double bonds: C4=C5, C6=O7
Triple bond: C2#C3

Angles: C1–C2–C3 180°, C2–C3–C4 178°, C3–C4–C5 124°, C4–C5–C6 119°, C5–C6–O7 126°, C5–C6–O8 111°, O7–C6–O8 124°, C6–O8–C9 115°, O8–C9–C10 110°, C9–C10–Cl11 109°

C4=C5 E: C3 and C6 on opposite sides

## CN(C)[C@H]1C=C[C@H](CN)C=C1

atom  x (Å)   y (Å)   z (Å)
C1    -2.595  -1.632  -1.213
N2    -1.234  -1.748  -0.726
C3    -0.306  -1.898  -1.835
C4    -0.864  -0.648  0.181
C5    0.374   -1.029  0.938
C6    1.479   -0.286  0.983
C7    1.618   1.051   0.324
C8    1.928   2.144   1.371
N9    0.903   2.364   2.380
C10   0.403   1.415   -0.469
C11   -0.712  0.684   -0.506
H12   -2.851  -2.534  -1.767
H13   -3.281  -1.541  -0.373
H14   -2.750  -0.774  -1.885
H15   0.712   -1.969  -1.456
H16   -0.541  -2.817  -2.369
H17   -0.350  -1.063  -2.547
H18   -1.693  -0.581  0.894
H19   0.336   -1.990  1.438
H20   2.336   -0.642  1.546
H21   2.483   1.023   -0.350
H22   2.102   3.087   0.851
H23   2.857   1.886   1.881
H24   0.028   2.605   1.931
H25   0.729   1.502   2.882
H26   0.443   2.354   -1.013
H27   -1.556  1.035   -1.088

Double bonds: C5=C6, C10=C11

Angles: C1–N2–C3 111°, C1–N2–C4 113°, C3–N2–C4 113°, N2–C4–C5 109°, N2–C4–C11 114°, C5–C4–C11 112°, C4–C5–C6 124°, C5–C6–C7 124°, C6–C7–C8 111°, C6–C7–C10 112°, C8–C7–C10 110°, C7–C8–N9 116°, C7–C10–C11 124°, C4–C11–C10 124°

C7 [C@H]: H21, C8, C10 anticlockwise seen from C6

## COP(=O)(OC)Oc1ccc(S(C)(=O)=O)cc1

atom  x (Å)   y (Å)   z (Å)
C1    -2.098  3.901   1.807
O2    -2.658  2.775   1.112
P3    -1.946  1.386   1.227
O4    -1.418  1.056   2.545
O5    -2.982  0.384   0.621
C6    -3.981  -0.185  1.482
O7    -0.880  1.487   0.053
C8    -0.037  0.459   -0.320
C9    0.311   0.426   -1.666
C10   1.173   -0.559  -2.119
C11   1.674   -1.495  -1.219
S12   2.778   -2.742  -1.792
C13   4.373   -2.009  -1.581
O14   2.693   -3.857  -0.896
O15   2.562   -2.912  -3.199
C16   1.318   -1.459  0.124
C17   0.458   -0.472  0.587
H18   -1.203  4.242   1.290
H19   -1.858  3.626   2.830
H20   -2.854  4.676   1.787
H21   -3.521  -0.551  2.396
H22   -4.734  0.565   1.714
H23   -4.429  -1.002  0.928
H24   -0.108  1.162   -2.335
H25   1.443   -0.623  -3.165
H26   5.090   -2.749  -1.933
H27   4.528   -1.798  -0.528
H28   4.431   -1.105  -2.180
H29   1.703   -2.211  0.798
H30   0.174   -0.416  1.628

Double bonds: P3=O4, S12=O14, S12=O15
Aromatic bonds: C8:C9, C8:C17, C9:C10, C10:C11, C11:C16, C16:C17

Angles: C1–O2–P3 119°, O2–P3–O4 116°, O2–P3–O5 104°, O2–P3–O7 101°, O4–P3–O5 116°, O4–P3–O7 116°, O5–P3–O7 101°, P3–O5–C6 119°, P3–O7–C8 124°, O7–C8–C9 116°, O7–C8–C17 123°, C9–C8–C17 122°, C8–C9–C10 119°, C9–C10–C11 119°, C10–C11–S12 119°, C10–C11–C16 121°, S12–C11–C16 120°, C11–S12–C13 103°, C11–S12–O14 108°, C11–S12–O15 108°, C13–S12–O14 108°, C13–S12–O15 108°, O14–S12–O15 121°, C11–C16–C17 120°, C8–C17–C16 119°

## CC(=O)CCOCc1cccs1

atom  x (Å)   y (Å)   z (Å)
C1    -0.930  -0.715  1.955
C2    0.479   -0.699  1.434
O3    1.310   0.089   1.832
C4    0.823   -1.766  0.410
C5    1.998   -1.426  -0.494
O6    1.655   -0.643  -1.624
C7    1.384   0.720   -1.357
C8    -0.067  0.997   -1.093
C9    -0.608  1.922   -0.245
C10   -2.028  1.978   -0.315
C11   -2.535  1.083   -1.214
S12   -1.296  0.182   -1.981
H13   -1.192  -1.717  2.298
H14   -1.040  0.001   2.763
H15   -1.611  -0.460  1.141
H16   -0.056  -2.019  -0.184
H17   1.075   -2.656  0.994
H18   2.410   -2.343  -0.909
H19   2.774   -0.926  0.091
H20   1.702   1.262   -2.247
H21   1.970   1.077   -0.505
H22   -0.007  2.527   0.418
H23   -2.639  2.637   0.281
H24   -3.568  0.896   -1.454

Double bond: C2=O3
Aromatic bonds: C8:C9, C8:S12, C9:C10, C10:C11, C11:S12

Angles: C1–C2–O3 122°, C1–C2–C4 116°, O3–C2–C4 122°, C2–C4–C5 115°, C4–C5–O6 114°, C5–O6–C7 115°, O6–C7–C8 113°, C7–C8–C9 128°, C7–C8–S12 121°, C9–C8–S12 111°, C8–C9–C10 113°, C9–C10–C11 112°, C10–C11–S12 112°, C8–S12–C11 92°

## ClCC[SiH2]c1cccs1

atom  x (Å)   y (Å)   z (Å)
Cl1   3.057   -0.462  0.957
C2    2.407   0.321   -0.519
C3    1.633   -0.666  -1.371
Si4   0.186   -1.505  -0.512
C5    -0.849  -0.272  0.409
C6    -2.062  0.234   -0.001
C7    -2.616  1.188   0.891
C8    -1.814  1.397   1.979
S9    -0.400  0.442   1.910
H10   3.265   0.732   -1.043
H11   1.774   1.135   -0.173
H12   2.307   -1.432  -1.761
H13   1.237   -0.122  -2.234
H14   0.654   -2.573  0.388
H15   -0.688  -2.087  -1.552
H16   -2.543  -0.080  -0.918
H17   -3.560  1.688   0.739
H18   -1.986  2.059   2.812

Aromatic bonds: C5:C6, C5:S9, C6:C7, C7:C8, C8:S9

Angles: Cl1–C2–C3 111°, C2–C3–Si4 115°, C3–Si4–C5 111°, Si4–C5–C6 126°, Si4–C5–S9 124°, C6–C5–S9 110°, C5–C6–C7 114°, C6–C7–C8 112°, C7–C8–S9 112°, C5–S9–C8 93°

## CS(=O)(=O)c1cc(C(F)(F)F)n[nH]1

atom  x (Å)   y (Å)   z (Å)
C1    -1.346  -1.160  -2.269
S2    0.170   -1.610  -1.490
O3    -0.020  -2.862  -0.835
O4    1.237   -1.406  -2.426
C5    0.392   -0.372  -0.274
C6    -0.188  -0.147  0.957
C7    0.438   1.029   1.397
C8    0.219   1.754   2.685
F9    -0.786  1.187   3.360
F10   1.298   1.723   3.466
F11   -0.095  3.034   2.489
N12   1.331   1.492   0.522
N13   1.278   0.628   -0.485
H14   -1.501  -1.889  -3.061
H15   -2.146  -1.214  -1.537
H16   -1.250  -0.160  -2.683
H17   -0.927  -0.743  1.459
H18   1.892   0.716   -1.278

Double bonds: S2=O3, S2=O4
Aromatic bonds: C5:C6, C5:N13, C6:C7, C7:N12, N12:N13

Angles: C1–S2–O3 108°, C1–S2–O4 108°, C1–S2–C5 104°, O3–S2–O4 122°, O3–S2–C5 109°, O4–S2–C5 105°, S2–C5–C6 133°, S2–C5–N13 120°, C6–C5–N13 107°, C5–C6–C7 103°, C6–C7–C8 128°, C6–C7–N12 113°, C8–C7–N12 120°, C7–C8–F9 110°, C7–C8–F10 112°, C7–C8–F11 112°, F9–C8–F10 108°, F9–C8–F11 108°, F10–C8–F11 107°, C7–N12–N13 104°, C5–N13–N12 113°

## CC(=O)O/C=C/[C@@H]1C[C@H]1c1ccco1

atom  x (Å)   y (Å)   z (Å)
C1    5.202   0.722   -1.745
C2    4.203   0.018   -0.880
O3    4.388   -1.000  -0.270
O4    3.026   0.700   -0.875
C5    1.998   0.169   -0.119
C6    0.831   0.803   -0.068
C7    -0.329  0.299   0.696
C8    -0.487  -1.155  1.023
C9    -1.387  -0.536  -0.006
C10   -2.802  -0.324  0.310
C11   -3.629  -0.803  1.275
C12   -4.901  -0.176  1.068
C13   -4.747  0.631   -0.008
O14   -3.475  0.559   -0.483
H15   5.356   1.732   -1.375
H16   4.815   0.796   -2.759
H17   6.136   0.171   -1.739
H18   2.234   -0.751  0.392
H19   0.717   1.735   -0.608
H20   -0.734  0.986   1.429
H21   0.259   -1.849  0.667
H22   -0.919  -1.403  1.981
H23   -1.169  -0.773  -1.039
H24   -3.371  -1.523  2.030
H25   -5.802  -0.313  1.639
H26   -5.411  1.287   -0.540

Double bonds: C2=O3, C5=C6
Aromatic bonds: C10:C11, C10:O14, C11:C12, C12:C13, C13:O14

Angles: C1–C2–O3 126°, C1–C2–O4 110°, O3–C2–O4 124°, C2–O4–C5 117°, O4–C5–C6 119°, C5–C6–C7 123°, C6–C7–C8 122°, C6–C7–C9 120°, C8–C7–C9 60°, C7–C8–C9 61°, C7–C9–C8 59°, C7–C9–C10 120°, C8–C9–C10 119°, C9–C10–C11 134°, C9–C10–O14 116°, C11–C10–O14 110°, C10–C11–C12 106°, C11–C12–C13 106°, C12–C13–O14 111°, C10–O14–C13 107°

C5=C6 E: O4 and C7 on opposite sides

## CC(=O)O/N=C\CCO

atom  x (Å)   y (Å)   z (Å)
C1    2.002   2.100   -0.284
C2    1.652   0.643   -0.309
O3    1.757   -0.095  -1.252
O4    1.143   0.267   0.887
N5    1.022   -1.164  0.993
C6    -0.201  -1.516  1.045
C7    -1.437  -0.695  0.884
C8    -1.959  -0.796  -0.553
O9    -1.156  -0.096  -1.474
H10   2.462   2.369   -1.227
H11   2.672   2.311   0.545
H12   1.092   2.681   -0.142
H13   -0.307  -2.589  1.174
H14   -2.199  -1.083  1.562
H15   -1.246  0.346   1.123
H16   -2.944  -0.336  -0.601
H17   -2.069  -1.847  -0.839
H18   -0.283  -0.501  -1.529

Double bonds: C2=O3, N5=C6

Angles: C1–C2–O3 126°, C1–C2–O4 110°, O3–C2–O4 124°, C2–O4–N5 112°, O4–N5–C6 111°, N5–C6–C7 130°, C6–C7–C8 110°, C7–C8–O9 113°

N5=C6 Z: O4 and C7 on the same side